Reaction enthalpies from bond strengths, calculated (gas phase, 298.15 K, bond dissociation enthalpies in kcal/mol, from a machine-learned potential, ±0.5 kcal/mol)

CC(=O)CC(C)CC=O + hydrogen chloride (Cl) → CC(Cl)CC=O + acetone (CC(C)=O): ΔH 4.9 kcal/mol
  broken: C-C in CC(=O)CC(C)CC=O 82.8, Cl-H in hydrogen chloride (Cl) 103.0
  formed: C-Cl in CC(Cl)CC=O 84.5, C-H in acetone (CC(C)=O) 96.4

CC1CC(N)CCC1N + hydrogen bromide (Br) → NBr + CC1CCCCC1N: ΔH 22.8 kcal/mol
  broken: N-C in CC1CC(N)CCC1N 87.1, Br-H in hydrogen bromide (Br) 87.2
  formed: N-Br in NBr 52.1, C-H in CC1CCCCC1N 99.4

CC(=O)Nc1cscc1C1CC1 + hydrogen bromide (Br) → bromomethane (CBr) + O=CNc1cscc1C1CC1: ΔH 11.1 kcal/mol
  broken: C-C in CC(=O)Nc1cscc1C1CC1 88.7, Br-H in hydrogen bromide (Br) 87.2
  formed: C-Br in bromomethane (CBr) 70.2, C-H in O=CNc1cscc1C1CC1 94.6

C#CCC1=CC(C(F)F)C1 + methane (C) → CCC1=CC(C(F)F)C1 + acetylene (C#C): ΔH 5.8 kcal/mol
  broken: C-C in C#CCC1=CC(C(F)F)C1 109.7, C-H in methane (C) 104.7
  formed: C-C in CCC1=CC(C(F)F)C1 75.4, C-H in acetylene (C#C) 133.2